Conformers, computed (isolated molecules, atoms numbered as in the SMILES, hydrogens last, machine-learned potential, ±0.4 kJ/mol)

**C1CCC(CO[C@@H]2CCNC[C@@H]3COCC[C@H]32)CC1**

| conformer | shape | ΔE (kJ/mol) |
| --- | --- | --- |
| 1 | C3-C4-C5-O6 -66°; C4-C5-O6-C7 -176°; C5-O6-C7-C8 -82°; C5 on C4 axial; C11 on C12 equatorial; C7 on C17 equatorial | 0.00 |
| 2 | C3-C4-C5-O6 -177°; C4-C5-O6-C7 -174°; C5-O6-C7-C8 -154° | 14.16 |
| 3 | C3-C4-C5-O6 -65°; C4-C5-O6-C7 -176°; C5-O6-C7-C8 -70° | 14.82 |
| 4 | C3-C4-C5-O6 66°; C4-C5-O6-C7 -176°; C5-O6-C7-C8 -80° | 16.16 |
| 5 | C3-C4-C5-O6 -56°; C4-C5-O6-C7 -174°; C5-O6-C7-C8 -151° | 16.70 |

**C1CCC(CO[C@@H]2CCNC[C@H]3COCC[C@H]32)CC1**

| conformer | shape | ΔE (kJ/mol) |
| --- | --- | --- |
| 1 | C3-C4-C5-O6 -67°; C4-C5-O6-C7 174°; C5-O6-C7-C8 -87° | 0.00 |
| 2 | C3-C4-C5-O6 173°; C4-C5-O6-C7 -83°; C5-O6-C7-C8 -91° | 0.05 |
| 3 | C3-C4-C5-O6 54°; C4-C5-O6-C7 -176°; C5-O6-C7-C8 -86° | 0.27 |
| 4 | C3-C4-C5-O6 60°; C4-C5-O6-C7 -174°; C5-O6-C7-C8 -70° | 3.61 |
| 5 | C3-C4-C5-O6 174°; C4-C5-O6-C7 -174°; C5-O6-C7-C8 -70° | 4.17 |

**N#CC/C=C\C(=O)OCc1ccncc1**

| conformer | shape | ΔE (kJ/mol) |
| --- | --- | --- |
| 1 | C2-C3-C4-C5 168°; C4-C5-C6-O7 6°; C5-C6-O8-C9 178°; C6-O8-C9-C10 -83°; O8-C9-C10-C11 100° | 0.00 |
| 2 | C2-C3-C4-C5 138°; C4-C5-C6-O7 8°; C5-C6-O8-C9 -179°; C6-O8-C9-C10 85°; O8-C9-C10-C11 81° | 0.44 |
| 3 | C2-C3-C4-C5 143°; C4-C5-C6-O7 6°; C5-C6-O8-C9 178°; C6-O8-C9-C10 -84°; O8-C9-C10-C11 -77° | 0.52 |
| 4 | C2-C3-C4-C5 172°; C4-C5-C6-O7 5°; C5-C6-O8-C9 180°; C6-O8-C9-C10 -176°; O8-C9-C10-C11 -171° | 1.78 |
| 5 | C2-C3-C4-C5 -173°; C4-C5-C6-O7 -3°; C5-C6-O8-C9 180°; C6-O8-C9-C10 178°; O8-C9-C10-C11 -84° | 2.76 |

**O=C(Nc1cn(/C=N/O)cn1)N[C@@H]1NCO[C@@H]2CSCN[C@@H]12**

| conformer | shape | ΔE (kJ/mol) |
| --- | --- | --- |
| 1 | O1-C2-N3-C4 1°; C2-N3-C4-C5 0°; C5-N6-C7-N8 177°; C7-N8-O9-H26 179°; O1-C2-N12-C13 -16°; N12 on C13 equatorial; C18 on C17 equatorial; N21 on C22 equatorial; O16 on C17 equatorial; C13 on C22 equatorial; hydrogen bond N14-H···O1 2.15 Å | 0.00 |
| 2 | O1-C2-N3-C4 172°; C2-N3-C4-C5 -22°; C5-N6-C7-N8 1°; C7-N8-O9-H26 179°; O1-C2-N12-C13 12°; N12 on C13 equatorial; C18 on C17 equatorial; N21 on C22 equatorial; O16 on C17 equatorial; C13 on C22 equatorial | 7.02 |
| 3 | O1-C2-N3-C4 -169°; C2-N3-C4-C5 12°; C5-N6-C7-N8 -1°; C7-N8-O9-H26 180°; O1-C2-N12-C13 -8°; N12 on C13 equatorial; C18 on C17 equatorial; N21 on C22 equatorial; O16 on C17 equatorial; C13 on C22 equatorial | 8.69 |
| 4 | O1-C2-N3-C4 -170°; C2-N3-C4-C5 17°; C5-N6-C7-N8 178°; C7-N8-O9-H26 179°; O1-C2-N12-C13 -9°; N12 on C13 equatorial; C18 on C17 equatorial; N21 on C22 equatorial; O16 on C17 equatorial; C13 on C22 equatorial | 14.60 |
| 5 | O1-C2-N3-C4 177°; C2-N3-C4-C5 -174°; C5-N6-C7-N8 0°; C7-N8-O9-H26 180°; O1-C2-N12-C13 1°; hydrogen bond N12-H···N11 1.95 Å; hydrogen bond N14-H···O1 2.20 Å | 15.92 |

**O=C(Nc1cn(/C=N\O)cn1)N[C@@H]1NCO[C@@H]2CSCN[C@@H]12**

| conformer | shape | ΔE (kJ/mol) |
| --- | --- | --- |
| 1 | O1-C2-N3-C4 -1°; C2-N3-C4-C5 5°; C5-N6-C7-N8 2°; C7-N8-O9-H26 -180°; O1-C2-N12-C13 -152°; N12 on C13 equatorial; C18 on C17 equatorial; N21 on C22 equatorial; O16 on C17 equatorial; C13 on C22 equatorial; hydrogen bond N3-H···N14 2.09 Å | 0.00 |
| 2 | O1-C2-N3-C4 -178°; C2-N3-C4-C5 173°; C5-N6-C7-N8 179°; C7-N8-O9-H26 -180°; O1-C2-N12-C13 -7°; N12 on C13 equatorial; C18 on C17 equatorial; N21 on C22 equatorial; O16 on C17 equatorial; C13 on C22 equatorial; hydrogen bond N12-H···N11 1.94 Å; hydrogen bond N14-H···O1 2.20 Å | 13.33 |
| 3 | O1-C2-N3-C4 -175°; C2-N3-C4-C5 -180°; C5-N6-C7-N8 179°; C7-N8-O9-H26 -180°; O1-C2-N12-C13 11°; N12 on C13 equatorial; C18 on C17 equatorial; N21 on C22 equatorial; O16 on C17 equatorial; C13 on C22 equatorial; hydrogen bond N12-H···N11 1.94 Å | 16.45 |
| 4 | O1-C2-N3-C4 163°; C2-N3-C4-C5 -19°; C5-N6-C7-N8 179°; C7-N8-O9-H26 -180°; O1-C2-N12-C13 -1°; N12 on C13 equatorial; C18 on C17 equatorial; N21 on C22 equatorial; O16 on C17 equatorial; C13 on C22 equatorial; hydrogen bond N14-H···O1 2.20 Å | 23.47 |
| 5 | O1-C2-N3-C4 179°; C2-N3-C4-C5 -177°; C5-N6-C7-N8 -179°; C7-N8-O9-H26 179°; O1-C2-N12-C13 2°; hydrogen bond N12-H···N11 1.94 Å; hydrogen bond N14-H···O1 2.22 Å | 34.61 |

**CC[C@@H]1O[C@@]([C@@H](C)[C@H]2CCCSC2)([C@H](O)[C@@]2(N)C[N@@]2CC)[C@H]1SC**

| conformer | shape | ΔE (kJ/mol) |
| --- | --- | --- |
| 1 | C1-C2-C3-O4 -179°; O4-C5-C6-C7 -130°; C5-C6-C8-C9 -65°; O4-C5-C14-O15 -47°; C5-C14-O15-H45 44°; C6 on C8 equatorial; hydrogen bond O15-H···O4 1.96 Å | 0.00 |
| 2 | C1-C2-C3-O4 -65°; O4-C5-C6-C7 70°; C5-C6-C8-C9 133°; O4-C5-C14-O15 -48°; C5-C14-O15-H45 44°; hydrogen bond O15-H···O4 1.98 Å | 15.67 |
| 3 | C1-C2-C3-O4 58°; O4-C5-C6-C7 -77°; C5-C6-C8-C9 151°; O4-C5-C14-O15 -38°; C5-C14-O15-H45 32°; hydrogen bond O15-H···O4 1.93 Å | 15.84 |
| 4 | C1-C2-C3-O4 -64°; O4-C5-C6-C7 -50°; C5-C6-C8-C9 170°; O4-C5-C14-O15 -178°; C5-C14-O15-H45 -115°; hydrogen bond O15-H···N17 2.03 Å | 28.36 |